## Bond strengths (calculated, gas phase, 298.15 K, machine-learned potential, ±0.02 eV)

### COC1CCN(CN)C1

bond	radicals formed	bond dissociation enthalpy (eV)
C-N	COC1CC[N]C1 + [CH2]N	3.236
C-N	[CH2]N1CCC(OC)C1 + amino radical, [NH2]	3.492
C-O	methyl radical, [CH3] + NCN1CCC([O])C1	3.620
C-O	methoxy radical, C[O] + NCN1C[CH]CC1	3.672
C-H	COC1[CH]N(CN)CC1 + hydrogen atom, [H]	3.883
C-H	COC1C[CH]N(CN)C1 + hydrogen atom, [H]	3.965
C-H	COC1CCN([CH]N)C1 + hydrogen atom, [H]	4.001
C-H	CO[C]1CCN(CN)C1 + hydrogen atom, [H]	4.127
C-H	[CH2]OC1CCN(CN)C1 + hydrogen atom, [H]	4.152
C-H	COC1[CH]CN(CN)C1 + hydrogen atom, [H]	4.298
N-H	COC1CCN(C[NH])C1 + hydrogen atom, [H]	4.379

### CC(=O)NN1CCCC1

bond	radicals formed	bond dissociation enthalpy (eV)
N-N	CC([NH])=O + C1CC[N]C1	2.986
C-N	acetyl radical, C[C]=O + [NH]N1CCCC1	3.264
N-H	CC(=O)[N]N1CCCC1 + hydrogen atom, [H]	3.484
C-C	methyl radical, [CH3] + O=[C]NN1CCCC1	3.796
C-H	CC(=O)NN1[CH]CCC1 + hydrogen atom, [H]	4.006
C-H	CC(=O)NN1C[CH]CC1 + hydrogen atom, [H]	4.234
C-H	[CH2]C(=O)NN1CCCC1 + hydrogen atom, [H]	4.264